Conformers, calculated (gas phase, atoms numbered as in the SMILES, hydrogens last, ±0.1 kcal/mol):

**F[C@H]1[C@H](SCc2cnco2)[C@H]1C(F)(F)F**

conformer	shape	energy above the lowest (kcal/mol)
1	C2-C3-S4-C5 -141°; C3-S4-C5-C6 -65°; S4-C5-C6-C7 104°; C3-C11-C12-F13 -92°	0.00
2	C2-C3-S4-C5 80°; C3-S4-C5-C6 -66°; S4-C5-C6-C7 107°; C3-C11-C12-F13 27°	0.64
3	C2-C3-S4-C5 -137°; C3-S4-C5-C6 -72°; S4-C5-C6-C7 -109°; C3-C11-C12-F13 148°	0.74
4	C2-C3-S4-C5 78°; C3-S4-C5-C6 64°; S4-C5-C6-C7 -102°; C3-C11-C12-F13 151°	0.88
5	C2-C3-S4-C5 -147°; C3-S4-C5-C6 75°; S4-C5-C6-C7 -112°; C3-C11-C12-F13 25°	0.95

**C=CC[C@H]1C(=O)NC(=O)[C@H]1C(=O)OC**

conformer	shape	energy above the lowest (kcal/mol)
1	C1-C2-C3-C4 120°; C2-C3-C4-C5 178°; C8-C10-C11-O12 67°; C10-C11-O13-C14 178°	0.00
2	C1-C2-C3-C4 -4°; C2-C3-C4-C5 174°; C8-C10-C11-O12 65°; C10-C11-O13-C14 179°	0.72
3	C1-C2-C3-C4 -115°; C2-C3-C4-C5 170°; C8-C10-C11-O12 -139°; C10-C11-O13-C14 178°	0.85
4	C1-C2-C3-C4 -118°; C2-C3-C4-C5 173°; C8-C10-C11-O12 54°; C10-C11-O13-C14 180°	0.98
5	C1-C2-C3-C4 -128°; C2-C3-C4-C5 -52°; C8-C10-C11-O12 -155°; C10-C11-O13-C14 179°	1.35

**C#CCC#CC(=O)O**

conformer	shape	energy above the lowest (kcal/mol)
1	C5-C6-O8-H12 -180°	0.00
2	C5-C6-O8-H12 180°	0.07
3	C5-C6-O8-H12 0°	2.39

**CCOCCO[C@H]1N[C@H]2C[C@H]2[C@H]1Cl**

conformer	shape	energy above the lowest (kcal/mol)
1	C1-C2-O3-C4 -176°; C2-O3-C4-C5 -59°; O3-C4-C5-O6 -44°; C4-C5-O6-C7 -61°; C5-O6-C7-N8 100°; hydrogen bond N8-H···O3 2.14 Å	0.00
2	C1-C2-O3-C4 86°; C2-O3-C4-C5 84°; O3-C4-C5-O6 64°; C4-C5-O6-C7 -91°; C5-O6-C7-N8 101°; hydrogen bond N8-H···O3 2.14 Å	0.84
3	C1-C2-O3-C4 174°; C2-O3-C4-C5 72°; O3-C4-C5-O6 62°; C4-C5-O6-C7 -174°; C5-O6-C7-N8 143°	1.05
4	C1-C2-O3-C4 178°; C2-O3-C4-C5 77°; O3-C4-C5-O6 65°; C4-C5-O6-C7 -172°; C5-O6-C7-N8 82°	2.11
5	C1-C2-O3-C4 -85°; C2-O3-C4-C5 -90°; O3-C4-C5-O6 177°; C4-C5-O6-C7 175°; C5-O6-C7-N8 143°	2.22